Conformers of COCCOC(=O)OCc1ccc(OC)cc1, computed (gas phase, atoms numbered as in the SMILES, hydrogens last, ±0.1 kcal/mol)

conformer  shape                                                                                   ΔE (kcal/mol)
1          C1-O2-C3-C4 -175°; O2-C3-C4-O5 67°; C3-C4-O5-C6 81°; C4-O5-C6-O7 2°; O5-C6-O8-C9 176°   0.00
2          C1-O2-C3-C4 -178°; O2-C3-C4-O5 68°; C3-C4-O5-C6 80°; C4-O5-C6-O7 0°; O5-C6-O8-C9 -176°  0.17
3          C1-O2-C3-C4 -75°; O2-C3-C4-O5 -63°; C3-C4-O5-C6 97°; C4-O5-C6-O7 8°; O5-C6-O8-C9 -180°  1.05
4          C1-O2-C3-C4 -176°; O2-C3-C4-O5 66°; C3-C4-O5-C6 81°; C4-O5-C6-O7 1°; O5-C6-O8-C9 -179°  1.13
5          C1-O2-C3-C4 -177°; O2-C3-C4-O5 69°; C3-C4-O5-C6 80°; C4-O5-C6-O7 0°; O5-C6-O8-C9 178°   1.19